**Conformers of CS(=O)(=O)[C@]12CCC[C@@H]1CC2 (computed, isolated molecules, atoms numbered as in the SMILES, hydrogens last, ±0.4 kJ/mol)**

| conformer | shape | energy above the lowest (kJ/mol) |
| --- | --- | --- |
| 1 | C1-S2-C5-C6 -79° | 0.00 |
| 2 | C1-S2-C5-C6 157° | 10.71 |
| 3 | C1-S2-C5-C6 34° | 11.27 |
| 4 | C1-S2-C5-C6 91° | 23.58 |